Bond strengths, calculated (gas phase, 298.15 K, some bonds left out, ±0.4 kcal/mol)

**CC(C)(CO)S(C)(=O)=O**

bond	radicals formed	bond dissociation enthalpy (kcal/mol)
C-C	[CH3] (methyl radical) + C[C](CO)S(C)(=O)=O	89.1
C-C	C[C](C)S(C)(=O)=O + [CH2]O	85.8
C-O	[CH2]C(C)(C)S(C)(=O)=O + [OH] (hydroxyl radical)	95.0
C-S	C[C](C)CO + C[S](=O)=O	72.3
C-S	CC(C)(CO)[S](=O)=O + [CH3] (methyl radical)	70.3
C-H	[CH2]C(C)(CO)S(C)(=O)=O + [H] (hydrogen atom)	101.3
C-H	CC(C)([CH]O)S(C)(=O)=O + [H] (hydrogen atom)	92.3
O-H	CC(C)(C[O])S(C)(=O)=O + [H] (hydrogen atom)	106.3
C-H	[CH2]S(=O)(=O)C(C)(C)CO + [H] (hydrogen atom)	104.3

**CC(O)C(O)CCl**

bond	radicals formed	bond dissociation enthalpy (kcal/mol)
C-C	[CH3] (methyl radical) + O[CH]C(O)CCl	87.0
C-O	C[CH]C(O)CCl + [OH] (hydroxyl radical)	97.3
C-C	C[CH]O + O[CH]CCl	83.9
C-O	CC(O)[CH]CCl + [OH] (hydroxyl radical)	96.7
C-C	CC(O)[CH]O + [CH2]Cl	87.4
C-Cl	[CH2]C(O)C(C)O + [Cl] (chlorine atom)	86.1
C-H	[CH2]C(O)C(O)CCl + [H] (hydrogen atom)	103.0
C-H	C[C](O)C(O)CCl + [H] (hydrogen atom)	93.5
O-H	CC([O])C(O)CCl + [H] (hydrogen atom)	107.5
C-H	CC(O)[C](O)CCl + [H] (hydrogen atom)	95.8
O-H	CC(O)C([O])CCl + [H] (hydrogen atom)	108.5
C-H	CC(O)C(O)[CH]Cl + [H] (hydrogen atom)	98.9

**C=CN(O)C(=O)O**

bond	radicals formed	bond dissociation enthalpy (kcal/mol)
C-N	[CH]=C (vinyl radical) + O=C(O)[N]O	85.7
N-O	C=C[N]C(=O)O + [OH] (hydroxyl radical)	53.6
C-N	C=C[N]O + O=[C]O	70.5
C-O	C=CN(O)[C]=O + [OH] (hydroxyl radical)	108.7
C-H	[CH]=CN(O)C(=O)O + [H] (hydrogen atom)	115.0
C-H	C=[C]N(O)C(=O)O + [H] (hydrogen atom)	111.0
O-H	C=CN([O])C(=O)O + [H] (hydrogen atom)	73.8

**CC(=O)SCC=O**

bond	radicals formed	bond dissociation enthalpy (kcal/mol)
C-C	[CH3] (methyl radical) + O=[C]SCC=O	84.6
C-S	C[C]=O (acetyl radical) + O=CC[S]	75.5
C-S	CC(=O)[S] + [CH2]C=O	69.5
C-C	[CH2]SC(C)=O + [CH]=O (formyl radical)	76.6
C-H	[CH2]C(=O)SCC=O + [H] (hydrogen atom)	97.2
C-H	CC(=O)S[CH]C=O + [H] (hydrogen atom)	85.9
C-H	CC(=O)SC[C]=O + [H] (hydrogen atom)	89.3

**N#Cc1ccc(CO)s1**

bond	radicals formed	bond dissociation enthalpy (kcal/mol)
C-C	[C]#N + OCc1cc[c]s1	136.8
C-C	N#Cc1cc[c]s1 + [CH2]O	104.3
C-O	[CH2]c1ccc(C#N)s1 + [OH] (hydroxyl radical)	77.6
C-H	N#Cc1[c]cc(CO)s1 + [H] (hydrogen atom)	117.0
C-H	N#Cc1c[c]c(CO)s1 + [H] (hydrogen atom)	116.2
C-H	N#Cc1ccc([CH]O)s1 + [H] (hydrogen atom)	80.9
O-H	N#Cc1ccc(C[O])s1 + [H] (hydrogen atom)	106.3

**Cc1cnnc(N)c1**

bond	radicals formed	bond dissociation enthalpy (kcal/mol)
C-C	[CH3] (methyl radical) + Nc1c[c]cnn1	103.1
C-N	Cc1c[c]nnc1 + [NH2] (amino radical)	105.9
C-H	[CH2]c1cnnc(N)c1 + [H] (hydrogen atom)	90.9
C-H	Cc1[c]nnc(N)c1 + [H] (hydrogen atom)	108.8
N-H	Cc1cnnc([NH])c1 + [H] (hydrogen atom)	96.1
C-H	Cc1[c]c(N)nnc1 + [H] (hydrogen atom)	110.8